Computed bond dissociation enthalpies of COC(=O)CCN (isolated molecules, 298.15 K, ±0.4 kcal/mol)

| bond | radicals formed | bond dissociation enthalpy (kcal/mol) |
| --- | --- | --- |
| C-O | [CH3] + NCCC([O])=O | 88.3 |
| C-O | C[O] + NCC[C]=O | 100.8 |
| C-C | CO[C]=O + [CH2]CN | 95.5 |
| C-C | [CH2]C(=O)OC + [CH2]N | 80.2 |
| C-N | [CH2]CC(=O)OC + [NH2] | 87.0 |
| C-H | [CH2]OC(=O)CCN + [H] | 99.4 |
| C-H | COC(=O)[CH]CN + [H] | 95.5 |
| C-H | COC(=O)C[CH]N + [H] | 92.2 |
| N-H | COC(=O)CC[NH] + [H] | 101.0 |